# Enthalpies of isomers, calculated (gas phase, 298.15 K)

## C7H14S2 (±0.19 kcal/mol)

| isomer | enthalpy above the lowest of these (kcal/mol) |
| --- | --- |
| CS[C@@H]1CCC[C@H](S)C1 | 0.0 |
| CS[C@@H]1CCC[C@@H](S)C1 | 0.4 |

## C10H9ClFN (±0.6 kcal/mol)

| isomer | enthalpy above the lowest of these (kcal/mol) |
| --- | --- |
| N#Cc1ccc(CC[C@@H](F)Cl)cc1 | 0.0 |
| N#CC[C@@H](F)Cc1ccc(Cl)cc1 | 0.5 |
| N#Cc1ccc([C@@H](Cl)CCF)cc1 | 2.4 |
| N#C[C@@H](CCl)Cc1ccc(F)cc1 | 2.9 |
| Fc1ccc(/C=C/C=N/CCl)cc1 | 21.4 |

## C6H7F3N2O2 (±0.6 kcal/mol)

| isomer | enthalpy above the lowest of these (kcal/mol) |
| --- | --- |
| CC(=O)N[C@@](O)(C#N)CC(F)(F)F | 0.0 |
| CC(=O)OC[C@@](N)(C#N)C(F)(F)F | 7.5 |
| N#CCCC(=N)OCOC(F)(F)F | 17.0 |
| N#C[C@@](N)(COC(F)(F)F)[C@H]1CO1 | 43.7 |
| C=C[C@@H](N/C=C/C(F)(F)F)[N+](=O)[O-] | 90.9 |

## C11H12N2O3 (±0.7 kcal/mol)

| isomer | enthalpy above the lowest of these (kcal/mol) |
| --- | --- |
| CC(=O)O[C@@](N)(O)Cc1ccc(C#N)cc1 | 0.0 |
| COC(=O)[C@@H]1C(=O)N[C@H]1c1ccc(N)cc1 | 15.2 |
| C#Cc1cc(O)c(C)c(C(=O)N(C)CO)n1 | 49.4 |
| CCOc1ccccc1[C@@H](O)c1ncno1 | 53.0 |
| CN(/C=C/c1ccc([N+](=O)[O-])cc1)CC=O | 102.4 |

## C5H6BNO3 (±0.2 kcal/mol)

| isomer | enthalpy above the lowest of these (kcal/mol) |
| --- | --- |
| C#CCC(=O)/N=C/B(O)O | 0.0 |
| C#CCC(=O)/N=C\B(O)O | 1.2 |

## C16H29NO3Si (±0.3 kcal/mol)

| isomer | enthalpy above the lowest of these (kcal/mol) |
| --- | --- |
| C[Si](C)(C)[C@@]1(C(=O)C[C@@H]2CCO[C@H](CO)C2)C[C@@H]2C[C@@H]2N1 | 0.0 |
| C[Si](C)(C)[C@@]1(C(=O)C[C@@H]2CCO[C@@H](CO)C2)C[C@H]2C[C@H]2N1 | 7.6 |

## C13H16O2 (±0.2 kcal/mol)

| isomer | enthalpy above the lowest of these (kcal/mol) |
| --- | --- |
| Cc1ccc(/C=C/[C@@H](C=O)CCO)cc1 | 0.0 |
| Cc1ccc(/C=C\[C@@H](C=O)CCO)cc1 | 0.9 |

## C5H8N2O3 (±0.2 kcal/mol)

| isomer | enthalpy above the lowest of these (kcal/mol) |
| --- | --- |
| NC[C@@H]1C(=O)NC(=O)[C@H]1O | 0.0 |
| NC[C@@H]1C(=O)NC(=O)[C@@H]1O | 0.7 |